## Computed conformers (isolated molecules, atoms numbered as in the SMILES, hydrogens last, ±0.004 eV)

### O=C(Oc1cncc(F)c1)[C@H]1[C@@H]2CCOC[C@@H]21

conformer: shape | ΔE (eV)
1: O1-C2-O3-C4 1°; C2-O3-C4-C5 60°; O1-C2-C11-C12 -34° | 0.000
2: O1-C2-O3-C4 0°; C2-O3-C4-C5 -63°; O1-C2-C11-C12 -35° | 0.001
3: O1-C2-O3-C4 -1°; C2-O3-C4-C5 -129°; O1-C2-C11-C12 -31° | 0.038
4: O1-C2-O3-C4 -1°; C2-O3-C4-C5 -77°; O1-C2-C11-C12 143° | 0.104

### O=C(Oc1cncc2cncnc12)[C@@H]1NCCCS1

1: O1-C2-O3-C4 -6°; C2-O3-C4-C5 111°; O1-C2-C14-N15 21°; C2 on C14 equatorial | 0.000
2: O1-C2-O3-C4 -13°; C2-O3-C4-C5 115°; O1-C2-C14-N15 84°; C2 on C14 axial | 0.041
3: O1-C2-O3-C4 6°; C2-O3-C4-C5 -112°; O1-C2-C14-N15 -132°; C2 on C14 equatorial | 0.056
4: O1-C2-O3-C4 -7°; C2-O3-C4-C5 113°; O1-C2-C14-N15 37°; C2 on C14 axial | 0.056
5: O1-C2-O3-C4 11°; C2-O3-C4-C5 -118°; O1-C2-C14-N15 -6°; C2 on C14 axial | 0.062